## Calculated geometry (isolated molecules, Å, at the energy minimum)

19
C5H11NOS
H 0.2358 -1.7398 -1.7568
N 0.8012 1.1323 1.7772
H 0.8722 1.1621 -1.0994
H -1.1786 -1.4392 0.8571
C -0.1481 0.0463 1.9963
H -1.8697 -0.0930 -0.8942
C -0.4670 -0.6277 0.6796
O 0.7573 -1.1928 0.1799
H 0.9491 1.6498 2.6322
S -0.2609 0.8007 -3.1099
C 0.8100 -0.9754 -1.2185
C -0.9864 0.3247 -0.4110
C 0.1685 0.3893 -1.4073
H 1.8484 -1.0221 -1.5368
H 1.6935 0.7357 1.5129
H -1.2331 1.3047 -0.0115
H 0.2108 -0.7168 2.6951
H -1.0712 0.4618 2.4031
H -1.1318 -0.2008 -3.2881

Structure: NC[C@H]1C[C@H](S)CO1

19
C5H11NOS
H -1.8651 0.4266 2.0593
H 2.3518 0.5509 -1.9181
H 1.8550 -0.4877 0.3513
C -1.3330 0.8381 1.1955
H 0.1057 1.0966 -0.9506
H 0.4641 0.9365 2.1207
H -1.1432 0.2349 -1.8726
C -0.4014 0.1407 -1.0832
C -1.0104 -0.3004 0.2462
H 0.1409 -1.8384 -1.7612
H 1.5573 -2.2324 0.1613
N -0.1081 1.5458 1.5505
C 1.1199 -1.2426 0.0520
S 1.9221 -0.5513 -2.5456
C 0.6266 -0.9494 -1.3556
H -2.0087 1.5302 0.6893
O -0.0403 -1.1657 0.8694
H -0.3194 2.3610 2.1081
H -1.9138 -0.8934 0.0833

Structure: NC[C@H]1C[C@@H](S)CO1